# Computed conformers (gas phase, atoms numbered as in the SMILES, hydrogens last, ±0.004 eV)

## COc1ccc([C@@](N)(C#N)CCC(=O)O)cc1

conformer,shape,ΔE (eV)
1,C1-O2-C3-C4 -179°; C5-C6-C7-N8 43°; C6-C7-N8-H23 59°; C6-C7-C11-C12 -58°; C7-C11-C12-C13 86°,0.000
2,C1-O2-C3-C4 0°; C5-C6-C7-N8 27°; C6-C7-N8-H23 60°; C6-C7-C11-C12 59°; C7-C11-C12-C13 67°,0.012
3,C1-O2-C3-C4 -180°; C5-C6-C7-N8 44°; C6-C7-N8-H23 54°; C6-C7-C11-C12 178°; C7-C11-C12-C13 174°,0.018
4,C1-O2-C3-C4 1°; C5-C6-C7-N8 45°; C6-C7-N8-H23 59°; C6-C7-C11-C12 -67°; C7-C11-C12-C13 -88°,0.039
5,C1-O2-C3-C4 -180°; C5-C6-C7-N8 -156°; C6-C7-N8-H23 175°; C6-C7-C11-C12 60°; C7-C11-C12-C13 -80°,0.044

## O=C(C[C@@H]1CCC[C@@H]2CSCCC[C@@H]2C1)c1ccccc1

conformer,shape,ΔE (eV)
1,O1-C2-C3-C4 6°; C2-C3-C4-C5 -164°; O1-C2-C16-C17 -1°,0.000
2,O1-C2-C3-C4 10°; C2-C3-C4-C5 -166°; O1-C2-C16-C17 177°,0.001
3,O1-C2-C3-C4 71°; C2-C3-C4-C5 -173°; O1-C2-C16-C17 -175°,0.010
4,O1-C2-C3-C4 -9°; C2-C3-C4-C5 -69°; O1-C2-C16-C17 -177°,0.015
5,O1-C2-C3-C4 -7°; C2-C3-C4-C5 -71°; O1-C2-C16-C17 -177°,0.040

## O=C(C[C@@H]1CCC[C@@H]2CSCCC[C@H]2C1)c1ccccc1

conformer,shape,ΔE (eV)
1,O1-C2-C3-C4 -7°; C2-C3-C4-C5 -70°; O1-C2-C16-C17 -176°,0.000
2,O1-C2-C3-C4 14°; C2-C3-C4-C5 -170°; O1-C2-C16-C17 -9°,0.023
3,O1-C2-C3-C4 84°; C2-C3-C4-C5 59°; O1-C2-C16-C17 165°,0.102
4,O1-C2-C3-C4 7°; C2-C3-C4-C5 -161°; O1-C2-C16-C17 0°,0.112
5,O1-C2-C3-C4 -7°; C2-C3-C4-C5 -72°; O1-C2-C16-C17 3°,0.139

## O=C(C[C@@H]1CCC[C@H]2CSCCC[C@H]2C1)c1ccccc1

conformer,shape,ΔE (eV)
1,O1-C2-C3-C4 -9°; C2-C3-C4-C5 -72°; O1-C2-C16-C17 -174°,0.000
2,O1-C2-C3-C4 66°; C2-C3-C4-C5 -175°; O1-C2-C16-C17 -19°,0.037
3,O1-C2-C3-C4 -9°; C2-C3-C4-C5 -70°; O1-C2-C16-C17 3°,0.047
4,O1-C2-C3-C4 98°; C2-C3-C4-C5 -71°; O1-C2-C16-C17 -179°,0.057
5,O1-C2-C3-C4 -7°; C2-C3-C4-C5 -74°; O1-C2-C16-C17 6°,0.061

## c1ccc(OCCCc2ccncc2)cc1

conformer,shape,ΔE (eV)
1,C3-C4-O5-C6 -3°; C4-O5-C6-C7 -174°; O5-C6-C7-C8 58°; C6-C7-C8-C9 58°; C7-C8-C9-C10 83°,0.000
2,C3-C4-O5-C6 -175°; C4-O5-C6-C7 173°; O5-C6-C7-C8 -57°; C6-C7-C8-C9 -57°; C7-C8-C9-C10 96°,0.001
3,C3-C4-O5-C6 0°; C4-O5-C6-C7 178°; O5-C6-C7-C8 -58°; C6-C7-C8-C9 -58°; C7-C8-C9-C10 -83°,0.001
4,C3-C4-O5-C6 -178°; C4-O5-C6-C7 178°; O5-C6-C7-C8 -62°; C6-C7-C8-C9 -179°; C7-C8-C9-C10 93°,0.047
5,C3-C4-O5-C6 -176°; C4-O5-C6-C7 77°; O5-C6-C7-C8 55°; C6-C7-C8-C9 62°; C7-C8-C9-C10 80°,0.063

## CCc1cccc([N+](=O)[O-])c1C(C)=O

conformer,shape,ΔE (eV)
1,C1-C2-C3-C4 -87°; C6-C7-N8-O9 -3°; C7-C11-C12-C13 -82°,0.000
2,C1-C2-C3-C4 -78°; C6-C7-N8-O9 -4°; C7-C11-C12-C13 88°,0.040
3,C1-C2-C3-C4 92°; C6-C7-N8-O9 161°; C7-C11-C12-C13 -67°,0.043
4,C1-C2-C3-C4 2°; C6-C7-N8-O9 -1°; C7-C11-C12-C13 -83°,0.050